Relaxed molecules: computed positions (Å); atoms in the order of the SMILES, hydrogens last

CC#CCSCBr:

atom x y z
C1 -2.166 -1.304 -1.149
C2 -0.853 -0.689 -0.983
C3 0.238 -0.189 -0.865
C4 1.547 0.413 -0.668
S5 1.504 1.903 0.370
C6 0.760 1.211 1.822
Br7 1.875 -0.093 2.768
H8 -2.066 -2.346 -1.446
H9 -2.728 -1.269 -0.217
H10 -2.742 -0.784 -1.911
H11 1.977 0.741 -1.613
H12 2.234 -0.298 -0.209
H13 0.576 2.019 2.521
H14 -0.157 0.684 1.580

Angles: C1–C2–C3 179°, C2–C3–C4 178°, C3–C4–S5 113°, C4–S5–C6 99°, S5–C6–Br7 115°

NC(=O)CC(=C=O)Cc1ccccc1:

atom x y z
N1 -1.382 1.240 1.092
C2 -0.277 2.009 0.900
O3 -0.299 3.072 0.311
C4 1.001 1.515 1.572
C5 1.212 0.025 1.632
C6 1.084 -0.616 2.774
O7 0.972 -1.191 3.782
C8 1.634 -0.746 0.394
C9 0.536 -0.805 -0.640
C10 0.459 0.148 -1.652
C11 -0.607 0.145 -2.547
C12 -1.602 -0.820 -2.442
C13 -1.525 -1.785 -1.442
C14 -0.462 -1.775 -0.548
H15 -1.258 0.270 1.318
H16 -2.190 1.487 0.550
H17 1.827 1.985 1.037
H18 0.995 1.941 2.577
H19 2.511 -0.254 -0.030
H20 1.933 -1.756 0.673
H21 1.223 0.909 -1.731
H22 -0.661 0.899 -3.319
H23 -2.429 -0.825 -3.138
H24 -2.289 -2.545 -1.361
H25 -0.406 -2.524 0.234

Angles: N1–C2–O3 123°, N1–C2–C4 116°, O3–C2–C4 121°, C2–C4–C5 117°, C4–C5–C6 120°, C4–C5–C8 121°, C6–C5–C8 119°, C5–C6–O7 180°, C5–C8–C9 112°, C8–C9–C10 121°, C8–C9–C14 120°, C10–C9–C14 119°, C9–C10–C11 121°, C10–C11–C12 120°, C11–C12–C13 120°, C12–C13–C14 120°, C9–C14–C13 121°

C[S@](=O)COC(=S)CCF:

atom x y z
C1 -0.276 2.503 -0.525
S2 -1.537 1.732 -1.543
O3 -2.800 2.469 -1.315
C4 -1.701 0.245 -0.513
O5 -0.473 -0.461 -0.620
C6 -0.242 -1.460 0.236
S7 -1.294 -2.010 1.347
C8 1.162 -1.967 0.063
C9 2.087 -1.318 1.073
F10 2.113 0.056 0.864
H11 -0.019 3.445 -1.003
H12 -0.701 2.684 0.460
H13 0.595 1.853 -0.469
H14 -2.530 -0.343 -0.905
H15 -1.907 0.541 0.516
H16 1.175 -3.042 0.231
H17 1.511 -1.749 -0.945
H18 3.103 -1.690 0.959
H19 1.736 -1.492 2.088

Angles: C1–S2–O3 107°, C1–S2–C4 95°, O3–S2–C4 104°, S2–C4–O5 107°, C4–O5–C6 118°, O5–C6–S7 125°, O5–C6–C8 110°, S7–C6–C8 125°, C6–C8–C9 110°, C8–C9–F10 110°

CC(=O)N/C=C(/C)F:

atom x y z
C1 -0.791 -2.945 -0.483
C2 0.002 -1.700 -0.783
O3 0.850 -1.656 -1.652
N4 -0.289 -0.619 0.006
C5 0.377 0.595 -0.136
C6 0.110 1.653 0.623
C7 0.726 2.997 0.585
F8 -0.854 1.520 1.574
H9 -1.621 -2.771 0.197
H10 -1.164 -3.353 -1.419
H11 -0.121 -3.681 -0.042
H12 -1.002 -0.692 0.709
H13 1.125 0.625 -0.909
H14 1.486 3.032 -0.191
H15 -0.026 3.758 0.375
H16 1.190 3.235 1.542

Angles: C1–C2–O3 123°, C1–C2–N4 115°, O3–C2–N4 122°, C2–N4–C5 122°, N4–C5–C6 123°, C5–C6–C7 129°, C5–C6–F8 118°, C7–C6–F8 114°

COP(=O)(OC)c1ccco1:

atom x y z
C1 -2.551 -1.006 -0.994
O2 -1.924 -0.879 0.289
P3 -0.359 -1.020 0.342
O4 0.242 -2.155 -0.350
O5 -0.190 -0.947 1.904
C6 1.125 -1.159 2.433
C7 0.308 0.495 -0.309
C8 1.225 0.696 -1.296
C9 1.392 2.109 -1.410
C10 0.564 2.656 -0.484
O11 -0.106 1.697 0.198
H12 -3.618 -0.944 -0.818
H13 -2.294 -1.963 -1.443
H14 -2.237 -0.193 -1.649
H15 1.501 -2.131 2.123
H16 1.029 -1.115 3.511
H17 1.801 -0.375 2.091
H18 1.708 -0.083 -1.859
H19 2.038 2.644 -2.082
H20 0.350 3.670 -0.197

Angles: C1–O2–P3 117°, O2–P3–O4 118°, O2–P3–O5 98°, O2–P3–C7 107°, O4–P3–O5 118°, O4–P3–C7 110°, O5–P3–C7 106°, P3–O5–C6 117°, P3–C7–C8 130°, P3–C7–O11 120°, C8–C7–O11 110°, C7–C8–C9 106°, C8–C9–C10 106°, C9–C10–O11 111°, C7–O11–C10 107°

FC(F)(F)O/C=C\C=C/C1CC1:

atom x y z
F1 -1.830 -4.024 -1.086
C2 -2.410 -3.343 -0.096
F3 -2.190 -4.031 1.026
F4 -3.708 -3.298 -0.317
O5 -1.958 -2.078 -0.015
C6 -0.598 -1.939 0.224
C7 -0.060 -0.722 0.312
C8 -0.808 0.514 0.186
C9 -0.269 1.741 0.275
C10 1.170 2.044 0.491
C11 2.221 1.494 -0.435
C12 1.875 2.955 -0.475
H13 -0.044 -2.858 0.328
H14 1.002 -0.679 0.502
H15 -1.873 0.426 0.024
H16 -0.935 2.593 0.201
H17 1.466 2.153 1.527
H18 3.172 1.208 -0.012
H19 1.881 0.881 -1.256
H20 1.306 3.304 -1.324
H21 2.589 3.661 -0.080

Angles: F1–C2–F3 107°, F1–C2–F4 109°, F1–C2–O5 112°, F3–C2–F4 109°, F3–C2–O5 112°, F4–C2–O5 108°, C2–O5–C6 116°, O5–C6–C7 120°, C6–C7–C8 124°, C7–C8–C9 124°, C8–C9–C10 126°, C9–C10–C11 121°, C9–C10–C12 119°, C11–C10–C12 60°, C10–C11–C12 60°, C10–C12–C11 60°